Calculated isomers of C13H22N4O4 (gas phase, 298.15 K, ±0.3 kcal/mol)

isomer: ΔH relative to the lowest isomer listed (kcal/mol)
- CCOCC(C)(C)N1CN(C(=O)O)[C@H](C#N)C[C@H]1C(N)=O: 0.0
- CCOCC(C)(C)N1CN(C(=O)O)[C@H](C#N)C[C@@H]1C(N)=O: 0.1